Calculated positions (Å), relaxed molecules. Atoms in the order of the SMILES, hydrogens last

atom,x (Å),y (Å),z (Å)
O1,1.676,-0.511,0.604
C2,0.994,0.381,1.060
O3,1.526,1.396,1.755
C4,-0.473,0.520,0.945
N5,-1.324,-0.667,0.780
C6,-1.146,0.210,-0.358
C7,-0.404,-0.283,-1.593
O8,0.169,-1.560,-1.444
H9,2.480,1.246,1.777
H10,-0.889,1.293,1.572
H11,-0.732,-1.481,0.623
H12,-2.006,0.832,-0.574
H13,0.342,0.456,-1.899
H14,-1.130,-0.369,-2.399
H15,0.921,-1.462,-0.848

SMILES: O=C(O)[C@@H]1N[C@@H]1CO

---

atom,x (Å),y (Å),z (Å)
C1,-2.358,-1.058,-0.653
C2,-1.489,-0.098,-0.991
C3,-1.802,0.877,-2.091
C4,-0.178,0.035,-0.312
C5,0.938,0.517,-1.000
C6,2.167,0.606,-0.355
C7,2.301,0.241,0.976
C8,1.190,-0.225,1.683
N9,1.290,-0.521,3.046
C10,-0.039,-0.317,1.032
H11,-3.316,-1.135,-1.146
H12,-2.125,-1.796,0.101
H13,-1.652,1.903,-1.758
H14,-2.833,0.761,-2.421
H15,-1.156,0.718,-2.955
H16,0.858,0.803,-2.038
H17,3.030,0.967,-0.896
H18,3.257,0.327,1.474
H19,0.605,-1.178,3.375
H20,2.216,-0.782,3.340
H21,-0.907,-0.643,1.589

SMILES: C=C(C)c1cccc(N)c1

---

atom,x (Å),y (Å),z (Å)
O1,-0.667,-2.322,0.422
C2,-0.323,-1.658,1.364
O3,0.135,-2.188,2.514
C4,-0.358,-0.181,1.464
C5,-0.411,0.622,0.401
C6,-0.361,0.304,-1.035
C7,0.724,-0.585,-1.561
C8,0.761,0.886,-1.855
N9,-0.569,2.071,0.708
O10,-0.178,2.488,1.786
O11,-1.110,2.742,-0.157
H12,0.118,-3.147,2.398
H13,-0.346,0.250,2.454
H14,-1.325,0.246,-1.520
H15,0.454,-1.271,-2.348
H16,1.442,-0.967,-0.852
H17,1.500,1.478,-1.337
H18,0.514,1.230,-2.847

SMILES: O=C(O)/C=C(\C1CC1)[N+](=O)[O-]

---

atom,x (Å),y (Å),z (Å)
C1,-0.177,-1.461,-1.287
C2,0.558,-1.092,-0.239
C3,1.048,0.306,-0.041
O4,0.540,0.892,1.164
C5,-0.816,1.059,1.182
Br6,-1.431,2.491,-0.050
H7,-0.460,-0.744,-2.047
H8,-0.508,-2.481,-1.414
H9,0.827,-1.813,0.524
H10,0.772,0.934,-0.891
H11,2.128,0.331,0.082
H12,-1.370,0.183,0.853
H13,-1.110,1.396,2.166

SMILES: C=CCOCBr

---

atom,x (Å),y (Å),z (Å)
C1,-0.557,2.958,1.725
N2,-0.956,1.773,0.983
C3,-2.376,1.490,1.149
N4,-0.641,1.956,-0.376
C5,-0.289,0.839,-1.133
O6,-0.344,0.875,-2.351
N7,0.127,-0.226,-0.403
C8,0.703,-1.386,-1.014
C9,0.492,-2.745,-0.322
C10,1.909,-3.137,-0.796
C11,2.227,-1.631,-0.933
H12,-1.102,3.853,1.396
H13,-0.762,2.796,2.782
H14,0.507,3.122,1.585
H15,-2.588,1.323,2.204
H16,-3.000,2.320,0.790
H17,-2.627,0.590,0.591
H18,-1.257,2.572,-0.897
H19,0.187,-0.085,0.592
H20,0.368,-1.409,-2.048
H21,0.471,-2.617,0.762
H22,-0.358,-3.351,-0.629
H23,2.523,-3.726,-0.121
H24,1.878,-3.625,-1.769
H25,2.625,-1.231,-0.001
H26,2.841,-1.296,-1.765

SMILES: CN(C)NC(=O)NC1CCC1

---

atom,x (Å),y (Å),z (Å)
C1,1.746,-1.299,-2.780
C2,1.405,-1.762,-1.373
C3,0.425,-0.842,-0.673
O4,-0.791,-0.877,-1.418
C5,0.214,-1.271,0.756
C6,-0.305,-0.528,1.746
C7,-0.816,0.821,1.666
C8,-1.171,1.704,2.644
C9,-1.636,2.883,1.986
C10,-1.538,2.634,0.658
O11,-1.042,1.386,0.440
H12,0.851,-1.254,-3.396
H13,2.457,-1.975,-3.253
H14,2.192,-0.304,-2.760
H15,0.966,-2.763,-1.398
H16,2.310,-1.822,-0.764
H17,0.823,0.178,-0.684
H18,-1.355,-0.190,-1.056
H19,0.508,-2.285,1.002
H20,-0.377,-0.959,2.736
H21,-1.101,1.526,3.702
H22,-1.995,3.790,2.438
H23,-1.768,3.207,-0.220

SMILES: CC[C@@H](O)/C=C\c1ccco1

---

atom,x (Å),y (Å),z (Å)
C1,0.984,-0.665,2.467
C2,0.263,-0.925,1.536
C3,-0.600,-1.215,0.423
C4,-0.030,-1.204,-0.977
C5,-0.952,-0.105,-0.557
C6,-0.469,1.272,-0.318
C7,0.593,1.785,-0.931
Cl8,1.150,3.391,-0.634
H9,1.619,-0.438,3.286
H10,-1.382,-1.932,0.624
H11,1.022,-0.979,-1.056
H12,-0.399,-1.945,-1.669
H13,-1.966,-0.167,-0.931
H14,-1.016,1.880,0.391
H15,1.187,1.249,-1.654

SMILES: C#C[C@@H]1C[C@@H]1/C=C/Cl

---

atom,x (Å),y (Å),z (Å)
O1,2.301,0.221,-2.212
N2,1.259,0.740,-2.586
O3,1.156,1.489,-3.553
C4,0.032,0.465,-1.853
C5,0.056,0.101,-0.562
O6,1.161,-0.130,0.162
C7,1.012,-0.171,1.536
C8,0.158,0.688,2.215
C9,0.092,0.610,3.603
C10,0.877,-0.302,4.296
C11,1.739,-1.143,3.597
C12,1.810,-1.082,2.212
C13,-1.217,0.668,-2.613
C14,-2.404,-0.218,-2.353
C15,-1.627,-0.361,-3.631
H16,-0.889,-0.038,-0.055
H17,-0.426,1.421,1.677
H18,-0.566,1.278,4.140
H19,0.826,-0.353,5.374
H20,2.355,-1.853,4.130
H21,2.470,-1.723,1.646
H22,-1.430,1.694,-2.878
H23,-3.381,0.238,-2.397
H24,-2.304,-1.008,-1.624
H25,-0.996,-1.230,-3.730
H26,-2.068,-0.002,-4.547

SMILES: O=[N+]([O-])/C(=C\Oc1ccccc1)C1CC1